Reaction thermochemistry, computed (gas phase, 298.15 K, machine-learned potential, ±2 kJ/mol)

| reaction | type | heat of reaction (kJ/mol) | ΔG (kJ/mol) |
| --- | --- | --- | --- |
| CN=C(CCl)CC(C)=O + hydroxylamine, NO = CN=C(CCl)CC(C)=NO + water, O | oxime formation | -43.0 | -33.0 |
| CN=C(CCl)CC(C)=O + methane, C = ethane, CC + CN=C(CCl)CC=O | exchange of groups with methane | 44.0 | 41.4 |
| CCC(O)CSC = CCC=CSC + water, O | loss of water | 49.6 | 0.1 |
| CCC(O)CSC + chlorine, ClCl = CCC(O)C(Cl)SC + hydrogen chloride, Cl | chlorination of a saturated carbon | -117.5 | -114.2 |